## Calculated bonds broken and formed (isolated molecules, 298.15 K, bond dissociation enthalpies in kJ/mol, ±3 kJ/mol)

CC(=O)c1cnc(Cc2ccccc2)cn1 + C (methane) -> CCc1cnc(C(C)=O)cn1 + c1ccccc1 (benzene)
Broken: C-C in CC(=O)c1cnc(Cc2ccccc2)cn1 380, C-H in C (methane) 438
Formed: C-C in CCc1cnc(C(C)=O)cn1 327, C-H in c1ccccc1 (benzene) 471
ΔH = 818 - 798 = 20 kJ/mol